Conformers, computed (isolated molecules, atoms numbered as in the SMILES, hydrogens last, from a machine-learned potential, ±0.1 kcal/mol)

**C=C[C@@H](S/C=C/SC)c1ccco1**

| conformer | shape | energy above the lowest (kcal/mol) |
| --- | --- | --- |
| 1 | C1-C2-C3-S4 111°; C2-C3-S4-C5 -67°; C3-S4-C5-C6 -139°; C5-C6-S7-C8 -148°; C2-C3-C9-C10 -18° | 0.00 |
| 2 | C1-C2-C3-S4 106°; C2-C3-S4-C5 172°; C3-S4-C5-C6 -130°; C5-C6-S7-C8 -145°; C2-C3-C9-C10 128° | 0.27 |
| 3 | C1-C2-C3-S4 114°; C2-C3-S4-C5 64°; C3-S4-C5-C6 82°; C5-C6-S7-C8 175°; C2-C3-C9-C10 -15° | 0.37 |
| 4 | C1-C2-C3-S4 110°; C2-C3-S4-C5 -64°; C3-S4-C5-C6 140°; C5-C6-S7-C8 145°; C2-C3-C9-C10 132° | 0.37 |
| 5 | C1-C2-C3-S4 117°; C2-C3-S4-C5 70°; C3-S4-C5-C6 -122°; C5-C6-S7-C8 169°; C2-C3-C9-C10 -11° | 0.77 |

**C=C[C@@H](S/C=C\SC)c1ccco1**

| conformer | shape | energy above the lowest (kcal/mol) |
| --- | --- | --- |
| 1 | C1-C2-C3-S4 112°; C2-C3-S4-C5 -64°; C3-S4-C5-C6 -147°; C5-C6-S7-C8 165°; C2-C3-C9-C10 127° | 0.00 |
| 2 | C1-C2-C3-S4 120°; C2-C3-S4-C5 72°; C3-S4-C5-C6 -149°; C5-C6-S7-C8 166°; C2-C3-C9-C10 -3° | 0.19 |
| 3 | C1-C2-C3-S4 109°; C2-C3-S4-C5 -66°; C3-S4-C5-C6 -74°; C5-C6-S7-C8 179°; C2-C3-C9-C10 133° | 0.34 |
| 4 | C1-C2-C3-S4 108°; C2-C3-S4-C5 -64°; C3-S4-C5-C6 -72°; C5-C6-S7-C8 180°; C2-C3-C9-C10 136° | 0.34 |
| 5 | C1-C2-C3-S4 -130°; C2-C3-S4-C5 56°; C3-S4-C5-C6 -178°; C5-C6-S7-C8 -171°; C2-C3-C9-C10 116° | 0.52 |

**C=C[C@@H](S/C=C/SC)c1ccncc1**

| conformer | shape | energy above the lowest (kcal/mol) |
| --- | --- | --- |
| 1 | C1-C2-C3-S4 108°; C2-C3-S4-C5 174°; C3-S4-C5-C6 -102°; C5-C6-S7-C8 -149°; C2-C3-C9-C10 129° | 0.00 |
| 2 | C1-C2-C3-S4 110°; C2-C3-S4-C5 173°; C3-S4-C5-C6 134°; C5-C6-S7-C8 149°; C2-C3-C9-C10 -63° | 0.50 |
| 3 | C1-C2-C3-S4 112°; C2-C3-S4-C5 -62°; C3-S4-C5-C6 139°; C5-C6-S7-C8 148°; C2-C3-C9-C10 122° | 0.56 |
| 4 | C1-C2-C3-S4 119°; C2-C3-S4-C5 71°; C3-S4-C5-C6 88°; C5-C6-S7-C8 170°; C2-C3-C9-C10 164° | 0.58 |
| 5 | C1-C2-C3-S4 121°; C2-C3-S4-C5 73°; C3-S4-C5-C6 -130°; C5-C6-S7-C8 -151°; C2-C3-C9-C10 -6° | 0.83 |

**C=C[C@@H](S/C=C\SC)c1ccncc1**

| conformer | shape | energy above the lowest (kcal/mol) |
| --- | --- | --- |
| 1 | C1-C2-C3-S4 110°; C2-C3-S4-C5 169°; C3-S4-C5-C6 -128°; C5-C6-S7-C8 167°; C2-C3-C9-C10 -71° | 0.00 |
| 2 | C1-C2-C3-S4 114°; C2-C3-S4-C5 -62°; C3-S4-C5-C6 -150°; C5-C6-S7-C8 164°; C2-C3-C9-C10 114° | 0.01 |
| 3 | C1-C2-C3-S4 107°; C2-C3-S4-C5 168°; C3-S4-C5-C6 63°; C5-C6-S7-C8 179°; C2-C3-C9-C10 123° | 0.25 |
| 4 | C1-C2-C3-S4 -123°; C2-C3-S4-C5 -171°; C3-S4-C5-C6 75°; C5-C6-S7-C8 -179°; C2-C3-C9-C10 -71° | 0.50 |
| 5 | C1-C2-C3-S4 -125°; C2-C3-S4-C5 -171°; C3-S4-C5-C6 178°; C5-C6-S7-C8 178°; C2-C3-C9-C10 -74° | 0.61 |

**C=C[C@@H](S/C=C/[N+](=O)[O-])C(=C)C**

| conformer | shape | energy above the lowest (kcal/mol) |
| --- | --- | --- |
| 1 | C1-C2-C3-S4 114°; C2-C3-S4-C5 177°; C3-S4-C5-C6 172°; C5-C6-N7-O8 -179°; C2-C3-C10-C11 129° | 0.00 |
| 2 | C1-C2-C3-S4 117°; C2-C3-S4-C5 -55°; C3-S4-C5-C6 -172°; C5-C6-N7-O8 -1°; C2-C3-C10-C11 130° | 0.29 |
| 3 | C1-C2-C3-S4 117°; C2-C3-S4-C5 72°; C3-S4-C5-C6 -172°; C5-C6-N7-O8 -1°; C2-C3-C10-C11 -8° | 0.34 |
| 4 | C1-C2-C3-S4 -142°; C2-C3-S4-C5 -173°; C3-S4-C5-C6 -177°; C5-C6-N7-O8 1°; C2-C3-C10-C11 114° | 0.62 |

**C=C[C@@H](S/C=C\[N+](=O)[O-])C(=C)C**

| conformer | shape | energy above the lowest (kcal/mol) |
| --- | --- | --- |
| 1 | C1-C2-C3-S4 0°; C2-C3-S4-C5 72°; C3-S4-C5-C6 -178°; C5-C6-N7-O8 -1°; C2-C3-C10-C11 -20° | 0.00 |
| 2 | C1-C2-C3-S4 116°; C2-C3-S4-C5 177°; C3-S4-C5-C6 178°; C5-C6-N7-O8 1°; C2-C3-C10-C11 126° | 0.12 |
| 3 | C1-C2-C3-S4 116°; C2-C3-S4-C5 75°; C3-S4-C5-C6 -178°; C5-C6-N7-O8 179°; C2-C3-C10-C11 -4° | 0.45 |
| 4 | C1-C2-C3-S4 118°; C2-C3-S4-C5 -66°; C3-S4-C5-C6 -178°; C5-C6-N7-O8 -2°; C2-C3-C10-C11 -12° | 0.54 |